**Calculated proton affinities (gas phase, 298.15 K, machine-learned potential, ±0.02 eV)**

COc1nc(Br)cs1:

ion formed: atom, proton affinity (eV)
COc1[nH+]c(Br)cs1: N, 9.301
C[OH+]c1nc(Br)cs1: O, 7.422

COc1nc(C(=O)O)cs1:

COc1[nH+]c(C(=O)O)cs1: N, 9.404
COc1nc(C(O)=[OH+])cs1: O, 8.878
COc1nc(C(=O)[OH2+])cs1: O, 7.970
C[OH+]c1nc(C(=O)O)cs1: O, 7.373

COc1nc(C(C)C)cs1:

COc1[nH+]c(C(C)C)cs1: N, 9.713
C[OH+]c1nc(C(C)C)cs1: O, 7.729

COc1nc(C)cs1:

COc1[nH+]c(C)cs1: N, 9.657
C[OH+]c1nc(C)cs1: O, 7.695